Calculated enthalpies of isomers (gas phase, 298.15 K)

C7H8NOP (±1.9 kJ/mol)

| isomer | enthalpy above the lowest of these (kJ/mol) |
| --- | --- |
| CP(C)c1ccc(C#N)o1 | 0 |
| N#CCC[P@H]c1ccco1 | 27 |
| C#Cc1cc(P(C)C)no1 | 221 |
| C#Cc1cc(P(C)C)on1 | 220 |

C11H12S (±0.9 kJ/mol)

| isomer | enthalpy above the lowest of these (kJ/mol) |
| --- | --- |
| C=C[C@H](C#CC)S/C=C\C#CC | 0 |
| C=C[C@H](C#CC)S/C=C/C#CC | 4 |

C11H18O (±0.9 kJ/mol)

| isomer | enthalpy above the lowest of these (kJ/mol) |
| --- | --- |
| C#C[C@H]1CCC[C@@H](C(C)(C)C)O1 | 1 |
| C#C[C@H]1CCC[C@H](C(C)(C)C)O1 | 0 |

C16H12N4O (±4 kJ/mol)

| isomer | enthalpy above the lowest of these (kJ/mol) |
| --- | --- |
| O=C(N[C@H]1Cc2ccccc21)c1cnc2cnncc2c1 | 72 |
| C=C(C(=O)Nc1ccc2ccccc2c1)c1nccnn1 | 0 |
| O/N=C/c1cccc(/C=N/c2cccc3ncccc23)n1 | 78 |

C9H16O2 (±0.9 kJ/mol)

| isomer | enthalpy above the lowest of these (kJ/mol) |
| --- | --- |
| O=C[C@@H]1CC[C@H](CCO)CC1 | 4 |
| O=C[C@@H]1CC[C@@H](CCO)CC1 | 0 |

C7H12O4S (±2 kJ/mol)

| isomer | enthalpy above the lowest of these (kJ/mol) |
| --- | --- |
| C[S@](=O)CC(=O)C(=O)CCCO | 80 |
| C=CO[C@H](/C=C/S(C)(=O)=O)CO | 178 |
| CC/C=C/C(=O)OCS(C)(=O)=O | 41 |
| COC/C=C/[C@H](C=O)S(C)(=O)=O | 156 |
| COCCC(=O)OC(=O)CSC | 0 |

C4H6ClNO (±0.7 kJ/mol)

| isomer | enthalpy above the lowest of these (kJ/mol) |
| --- | --- |
| Cl[C@H]1N[C@@H]1[C@@H]1CO1 | 0 |
| Cl[C@H]1N[C@@H]1[C@H]1CO1 | 3 |
| Cl[C@H]1N[C@H]1[C@@H]1CO1 | 7 |
| Cl[C@H]1N[C@H]1[C@H]1CO1 | 7 |

C7H10O2S (±1.9 kJ/mol)

| isomer | enthalpy above the lowest of these (kJ/mol) |
| --- | --- |
| COCOCc1cccs1 | 59 |
| CC#CC[C@H](SC)C(=O)O | 57 |
| C[S@](=O)[C@@H]1CC=CC(=O)C1 | 53 |
| OCC(CO)c1cccs1 | 0 |
| OCCSCc1ccco1 | 39 |